Electron affinities of radicals (computed, gas phase, 298.15 K, ±1.9 kJ/mol)

radical	anion	electron affinity (kJ/mol)
CSc1ccc([S])s1	CSc1ccc([S-])s1	231.1